# Reaction enthalpies from bond strengths, computed (isolated molecules, 298.15 K, bond dissociation enthalpies in kJ/mol, ±1.8 kJ/mol)

SCCCCBr + water, O -> OCCCBr + methanethiol, CS; broken C-C in SCCCCBr 350.2, O-H in water, O 496.4; formed C-O in OCCCBr 397.7, C-H in methanethiol, CS 396.7; ΔH 846.6 - 794.4 = 52.2 kJ/mol